# Conformers (computed, gas phase, atoms numbered as in the SMILES, hydrogens last, ±0.1 kcal/mol)

## C[C@H]1O[C@H](Br)[C@H](C(=O)Oc2nc(C#N)n[nH]2)[C@H]1C=O

conformer: shape, energy above the lowest (kcal/mol)
- 1: C4-C6-C7-O8 -123°; C6-C7-O9-C10 -177°; C7-O9-C10-N11 178°; C6-C17-C18-O19 4°; hydrogen bond N16-H···O8 2.09 Å, 0.00
- 2: C4-C6-C7-O8 61°; C6-C7-O9-C10 179°; C7-O9-C10-N11 -179°; C6-C17-C18-O19 2°; hydrogen bond N16-H···O8 2.08 Å, 1.27
- 3: C4-C6-C7-O8 -123°; C6-C7-O9-C10 -175°; C7-O9-C10-N11 177°; C6-C17-C18-O19 -144°; hydrogen bond N16-H···O8 2.09 Å, 2.51

## C[C@H]1O[C@H](Br)[C@@H](C(=O)Oc2nc(C#N)n[nH]2)[C@@H]1C=O

- 1: C4-C6-C7-O8 115°; C6-C7-O9-C10 179°; C7-O9-C10-N11 -179°; C6-C17-C18-O19 -149°; hydrogen bond N16-H···O8 2.09 Å, 0.00
- 2: C4-C6-C7-O8 -15°; C6-C7-O9-C10 -180°; C7-O9-C10-N11 175°; C6-C17-C18-O19 5°; hydrogen bond N16-H···O8 2.09 Å, 0.36
- 3: C4-C6-C7-O8 -5°; C6-C7-O9-C10 180°; C7-O9-C10-N11 -180°; C6-C17-C18-O19 -147°; hydrogen bond N16-H···O8 2.09 Å, 0.64
- 4: C4-C6-C7-O8 -5°; C6-C7-O9-C10 180°; C7-O9-C10-N11 179°; C6-C17-C18-O19 -136°; hydrogen bond N16-H···O8 2.10 Å, 0.84